## Enthalpies of isomers, computed (gas phase, 298.15 K)

### C11H16N2O3S (±0.3 kcal/mol)

isomer: relative enthalpy (kcal/mol)
- O=C(O[C@H]1SC[C@H]2CC[C@H]21)C(=O)N1CCCN1: 2.6
- O=C(O[C@H]1SC[C@@H]2CC[C@@H]21)C(=O)N1CCCN1: 0.0

### C11H13NOS2 (±0.7 kcal/mol)

- COCCSSCc1ccc(C#N)cc1: 10.9
- N#Cc1ccc(CSSCCCO)cc1: 0.0

### C14H13Br (±0.7 kcal/mol)

- Brc1cccc(CCc2ccccc2)c1: 4.8
- Cc1ccc(Cc2cccc(Br)c2)cc1: 3.9
- BrCCc1cccc(-c2ccccc2)c1: 1.5
- Cc1ccc(-c2cccc(CBr)c2)cc1: 0.0

### C10H11OP (±0.5 kcal/mol)

- C#C[P@H]Cc1ccc(OC)cc1: 16.6
- C#CCC[P@H]Oc1ccccc1: 4.7
- CC#CC[P@H]Oc1ccccc1: 0.0